Relaxed molecules, computed positions (Å). Atoms in the order of the SMILES, hydrogens last

CC#C/C=N\C(=O)CC(C)C

Double bonds: C4=N5, C6=O7
Triple bond: C2#C3

| atom | x (Å) | y (Å) | z (Å) |
| --- | --- | --- | --- |
| C1 | -1.27 | -2.95 | -1.41 |
| C2 | -0.99 | -2.55 | -0.04 |
| C3 | -0.77 | -2.18 | 1.09 |
| C4 | -0.50 | -1.69 | 2.41 |
| N5 | -0.41 | -0.46 | 2.71 |
| C6 | -0.60 | 0.51 | 1.70 |
| O7 | -1.69 | 0.97 | 1.47 |
| C8 | 0.68 | 0.97 | 1.04 |
| C9 | 0.46 | 1.77 | -0.23 |
| C10 | 1.76 | 2.41 | -0.68 |
| C11 | -0.10 | 0.88 | -1.34 |
| H12 | -0.83 | -3.92 | -1.63 |
| H13 | -2.35 | -3.02 | -1.57 |
| H14 | -0.87 | -2.21 | -2.11 |
| H15 | -0.36 | -2.42 | 3.20 |
| H16 | 1.21 | 1.56 | 1.79 |
| H17 | 1.30 | 0.09 | 0.85 |
| H18 | -0.27 | 2.55 | -0.02 |
| H19 | 2.16 | 3.08 | 0.09 |
| H20 | 2.52 | 1.65 | -0.89 |
| H21 | 1.62 | 3.00 | -1.58 |
| H22 | 0.60 | 0.07 | -1.57 |
| H23 | -0.26 | 1.45 | -2.25 |
| H24 | -1.05 | 0.43 | -1.04 |

C/C(C=O)=N/O

Double bonds: C2=N5, C3=O4

| atom | x (Å) | y (Å) | z (Å) |
| --- | --- | --- | --- |
| C1 | -1.36 | -0.43 | -0.55 |
| C2 | -0.07 | 0.04 | 0.04 |
| C3 | 1.20 | -0.54 | -0.49 |
| O4 | 1.17 | -1.36 | -1.38 |
| N5 | -0.12 | 0.92 | 0.97 |
| O6 | 1.14 | 1.29 | 1.44 |
| H7 | -1.46 | -1.51 | -0.42 |
| H8 | -1.38 | -0.23 | -1.62 |
| H9 | -2.19 | 0.08 | -0.06 |
| H10 | 2.14 | -0.19 | -0.05 |
| H11 | 0.93 | 1.93 | 2.12 |

C[S@@](=O)\C=C/C=C/C=C\CC#N

Double bonds: S2=O3, C4=C5, C6=C7, C8=C9
Triple bond: C11#N12

| atom | x (Å) | y (Å) | z (Å) |
| --- | --- | --- | --- |
| C1 | -4.27 | 0.58 | -1.88 |
| S2 | -3.73 | -0.39 | -0.47 |
| O3 | -2.90 | -1.49 | -1.01 |
| C4 | -2.72 | 0.87 | 0.24 |
| C5 | -1.40 | 0.81 | 0.51 |
| C6 | -0.47 | -0.25 | 0.20 |
| C7 | 0.83 | -0.16 | 0.53 |
| C8 | 1.78 | -1.21 | 0.22 |
| C9 | 3.09 | -1.22 | 0.53 |
| C10 | 3.82 | -0.15 | 1.29 |
| C11 | 4.88 | 0.46 | 0.47 |
| N12 | 5.71 | 0.93 | -0.18 |
| H13 | -4.79 | 1.48 | -1.53 |
| H14 | -4.96 | -0.05 | -2.44 |
| H15 | -3.40 | 0.84 | -2.47 |
| H16 | -3.30 | 1.73 | 0.56 |
| H17 | -0.98 | 1.68 | 1.01 |
| H18 | -0.85 | -1.13 | -0.31 |
| H19 | 1.18 | 0.74 | 1.03 |
| H20 | 1.38 | -2.06 | -0.31 |
| H21 | 3.68 | -2.07 | 0.22 |
| H22 | 3.15 | 0.64 | 1.62 |
| H23 | 4.29 | -0.57 | 2.17 |